Heats of reaction (calculated, gas phase, 298.15 K, ±2 kJ/mol)

reaction: type; ΔH (kJ/mol); Gibbs energy of reaction (kJ/mol)
- OCC1CCN=N1 + chlorine, ClCl → OCC1CC(Cl)N=N1 + hydrogen chloride, Cl: chlorination of a saturated carbon; -120; -117
- OCC1CCN=N1 + methane, C → CC1CCN=N1 + methanol, CO: exchange of groups with methane; 27; 18
- OCC1CCN=N1 → C=C1CCN=N1 + water, O: loss of water; 30; -18
- OCC1CCN=N1 → O=CC1CCN=N1 + hydrogen, [H][H]: loss of hydrogen from the alcohol; 85; 46
- OCC1CCN=N1 + chlorine, ClCl → OCC1N=NCC1Cl + hydrogen chloride, Cl: chlorination of a saturated carbon; -121; -118
- OOCC(F)F + methane, C → CC(F)F + methyl hydroperoxide, COO: exchange of groups with methane; 5; -3
- OOCC(F)F → O=CC(F)F + water, O: loss of water from the hydroperoxide; -220; -266
- OOCC(F)F + methane, C → CCOO + FCF: exchange of groups with methane; 24; 17
- OOCC(F)F + hydrogen, [H][H] → OCC(F)F + water, O: reduction of the hydroperoxide with hydrogen; -325; -333
- OOCC(F)F + chlorine, ClCl → OOC(Cl)C(F)F + hydrogen chloride, Cl: chlorination of a saturated carbon; -123; -118
- OOCC(F)F + dimethyl sulfide, CSC → OCC(F)F + dimethyl sulfoxide, CS(C)=O: oxidation of dimethyl sulfide by the hydroperoxide; -197; -194
- OOCC(F)F + chlorine, ClCl → OOCC(F)(F)Cl + hydrogen chloride, Cl: chlorination of a saturated carbon; -123; -118
- CSCC=CC(C)C + hydrogen, [H][H] → CSCCCC(C)C: hydrogenation of the C=C bond; -111; -72
- CSCC=CC(C)C + chlorine, ClCl → CSCC=CC(C)(C)Cl + hydrogen chloride, Cl: chlorination of a saturated carbon; -137; -131
- CSCC=CC(C)C + water, O → CSCCC(O)C(C)C: addition of water to the C=C bond; -39; 12
- CSCC=CC(C)C + water, O → CSCC(O)CC(C)C: addition of water to the C=C bond; -46; 3
- CSCC=CC(C)C + hydrogen peroxide, OO → CC(C)C=CCS(C)=O + water, O: oxidation of the sulfur atom with hydrogen peroxide; -217; -211
- CSCC=CC(C)C + chlorine, ClCl → CSCC=CC(C)CCl + hydrogen chloride, Cl: chlorination of a saturated carbon; -120; -117
- CSCC=CC(C)C + hydrogen chloride, Cl → CSCCC(Cl)C(C)C: addition of hydrogen chloride to the C=C bond; -60; -12
- CSCC=CC(C)C + hydrogen bromide, Br → CSCCC(Br)C(C)C: addition of hydrogen bromide to the C=C bond; -70; -22
- CCC(=C=O)C(F)(F)F + chlorine, ClCl → O=C=C(CCCl)C(F)(F)F + hydrogen chloride, Cl: chlorination of a saturated carbon; -115; -113
- CCC(=C=O)C(F)(F)F + chlorine, ClCl → CC(Cl)C(=C=O)C(F)(F)F + hydrogen chloride, Cl: chlorination of a saturated carbon; -118; -114
- CCC(=C=O)C(F)(F)F + methane, C → ethane, CC + CC(=C=O)C(F)(F)F: exchange of groups with methane; 12; 8